Conformers, calculated (isolated molecules, atoms numbered as in the SMILES, hydrogens last, ±0.004 eV)

NC[C@@H]1[C@H](F)Cc2ccccc2[C@@H]1OC(F)(F)F:

| conformer | shape | energy above the lowest (eV) |
| --- | --- | --- |
| 1 | H19-N1-C2-C3 169°; N1-C2-C3-C4 -156°; C12-C13-O14-C15 130°; C13-O14-C15-F16 55° | 0.000 |
| 2 | H19-N1-C2-C3 63°; N1-C2-C3-C4 -74°; C12-C13-O14-C15 131°; C13-O14-C15-F16 -63° | 0.021 |
| 3 | H19-N1-C2-C3 -79°; N1-C2-C3-C4 -64°; C12-C13-O14-C15 113°; C13-O14-C15-F16 61° | 0.025 |
| 4 | H19-N1-C2-C3 -89°; N1-C2-C3-C4 -167°; C12-C13-O14-C15 110°; C13-O14-C15-F16 -58° | 0.032 |
| 5 | H19-N1-C2-C3 52°; N1-C2-C3-C4 -166°; C12-C13-O14-C15 111°; C13-O14-C15-F16 -179° | 0.064 |

NC[C@@H]1[C@H](F)Cc2ccccc2[C@H]1OC(F)(F)F:

| conformer | shape | energy above the lowest (eV) |
| --- | --- | --- |
| 1 | H19-N1-C2-C3 69°; N1-C2-C3-C4 -173°; C12-C13-O14-C15 -132°; C13-O14-C15-F16 -178° | 0.000 |
| 2 | H19-N1-C2-C3 -78°; N1-C2-C3-C4 -64°; C12-C13-O14-C15 -116°; C13-O14-C15-F16 60° | 0.034 |
| 3 | H19-N1-C2-C3 72°; N1-C2-C3-C4 -173°; C12-C13-O14-C15 -76°; C13-O14-C15-F16 78° | 0.065 |
| 4 | H19-N1-C2-C3 -67°; N1-C2-C3-C4 -168°; C12-C13-O14-C15 -132°; C13-O14-C15-F16 -177° | 0.067 |
| 5 | H19-N1-C2-C3 -70°; N1-C2-C3-C4 71°; C12-C13-O14-C15 -118°; C13-O14-C15-F16 167° | 0.075 |

NC[C@H]1[C@H](F)Cc2ccccc2[C@@H]1OC(F)(F)F:

| conformer | shape | energy above the lowest (eV) |
| --- | --- | --- |
| 1 | H19-N1-C2-C3 91°; N1-C2-C3-C4 -56°; C12-C13-O14-C15 117°; C13-O14-C15-F16 -173° | 0.000 |
| 2 | H19-N1-C2-C3 -157°; N1-C2-C3-C4 -53°; C12-C13-O14-C15 -76°; C13-O14-C15-F16 37° | 0.066 |
| 3 | H19-N1-C2-C3 -62°; N1-C2-C3-C4 -55°; C12-C13-O14-C15 117°; C13-O14-C15-F16 59° | 0.072 |
| 4 | H19-N1-C2-C3 -65°; N1-C2-C3-C4 173°; C12-C13-O14-C15 137°; C13-O14-C15-F16 -61° | 0.073 |
| 5 | H19-N1-C2-C3 172°; N1-C2-C3-C4 170°; C12-C13-O14-C15 65°; C13-O14-C15-F16 43° | 0.081 |